Conformers, calculated (isolated molecules, atoms numbered as in the SMILES, hydrogens last, ±0.004 eV)

C#CN(C(=O)c1ccncc1)C1CC1

| conformer | shape | ΔE (eV) |
| --- | --- | --- |
| 1 | C2-N3-C4-O5 159°; N3-C4-C6-C7 -40°; C2-N3-C12-C13 53° | 0.000 |
| 2 | C2-N3-C4-O5 -172°; N3-C4-C6-C7 46°; C2-N3-C12-C13 29° | 0.033 |
| 3 | C2-N3-C4-O5 -7°; N3-C4-C6-C7 137°; C2-N3-C12-C13 52° | 0.100 |
| 4 | C2-N3-C4-O5 164°; N3-C4-C6-C7 140°; C2-N3-C12-C13 156° | 0.150 |

C#CN(C(=O)c1ncc2c(n1)[C@@](C)(NN)CO2)[C@@]12CCC[C@@H]1C2

| conformer | shape | ΔE (eV) |
| --- | --- | --- |
| 1 | C2-N3-C4-O5 166°; N3-C4-C6-N7 -61°; C10-C12-N14-N15 45°; C12-N14-N15-H30 156°; C2-N3-C18-C19 -85° | 0.000 |
| 2 | C2-N3-C4-O5 -5°; N3-C4-C6-N7 114°; C10-C12-N14-N15 46°; C12-N14-N15-H30 155°; C2-N3-C18-C19 -76° | 0.033 |
| 3 | C2-N3-C4-O5 5°; N3-C4-C6-N7 72°; C10-C12-N14-N15 -62°; C12-N14-N15-H30 27°; C2-N3-C18-C19 88°; hydrogen bond N15-H···N11 2.30 Å | 0.104 |
| 4 | C2-N3-C4-O5 167°; N3-C4-C6-N7 -68°; C10-C12-N14-N15 -63°; C12-N14-N15-H30 34°; C2-N3-C18-C19 -86° | 0.106 |
| 5 | C2-N3-C4-O5 -6°; N3-C4-C6-N7 107°; C10-C12-N14-N15 -65°; C12-N14-N15-H30 -89°; C2-N3-C18-C19 -78° | 0.126 |

C#CN(C(=O)c1ncc2c(n1)[C@@](C)(NN)CO2)[C@]12CCC[C@H]1C2

| conformer | shape | ΔE (eV) |
| --- | --- | --- |
| 1 | C2-N3-C4-O5 5°; N3-C4-C6-N7 -112°; C10-C12-N14-N15 46°; C12-N14-N15-H30 156°; C2-N3-C18-C19 77° | 0.000 |
| 2 | C2-N3-C4-O5 -178°; N3-C4-C6-N7 113°; C10-C12-N14-N15 47°; C12-N14-N15-H30 -38°; C2-N3-C18-C19 91° | 0.041 |
| 3 | C2-N3-C4-O5 167°; N3-C4-C6-N7 -59°; C10-C12-N14-N15 179°; C12-N14-N15-H30 90°; C2-N3-C18-C19 -94° | 0.049 |
| 4 | C2-N3-C4-O5 -166°; N3-C4-C6-N7 63°; C10-C12-N14-N15 179°; C12-N14-N15-H30 90°; C2-N3-C18-C19 83° | 0.087 |
| 5 | C2-N3-C4-O5 -179°; N3-C4-C6-N7 107°; C10-C12-N14-N15 -68°; C12-N14-N15-H30 -37°; C2-N3-C18-C19 92° | 0.104 |

C#CN(C(=O)c1nccc(C(C)=O)n1)[C@@H]1CCCCC[C@@H]1C(F)F

| conformer | shape | ΔE (eV) |
| --- | --- | --- |
| 1 | C2-N3-C4-O5 177°; N3-C4-C6-N7 88°; C9-C10-C11-C12 178°; C2-N3-C15-C16 38°; C20-C21-C22-F23 59° | 0.000 |
| 2 | C2-N3-C4-O5 -171°; N3-C4-C6-N7 -116°; C9-C10-C11-C12 179°; C2-N3-C15-C16 89°; C20-C21-C22-F23 60° | 0.001 |
| 3 | C2-N3-C4-O5 -173°; N3-C4-C6-N7 76°; C9-C10-C11-C12 180°; C2-N3-C15-C16 35°; C20-C21-C22-F23 -50° | 0.008 |
| 4 | C2-N3-C4-O5 172°; N3-C4-C6-N7 -72°; C9-C10-C11-C12 180°; C2-N3-C15-C16 52°; C20-C21-C22-F23 -53° | 0.019 |
| 5 | C2-N3-C4-O5 180°; N3-C4-C6-N7 92°; C9-C10-C11-C12 180°; C2-N3-C15-C16 44°; C20-C21-C22-F23 54° | 0.055 |

C#CN(C(=O)c1nccc(C(C)=O)n1)[C@@H]1CCCCC[C@H]1C(F)F

| conformer | shape | ΔE (eV) |
| --- | --- | --- |
| 1 | C2-N3-C4-O5 -178°; N3-C4-C6-N7 -100°; C9-C10-C11-C12 -178°; C2-N3-C15-C16 58°; C20-C21-C22-F23 53° | 0.000 |
| 2 | C2-N3-C4-O5 -170°; N3-C4-C6-N7 69°; C9-C10-C11-C12 178°; C2-N3-C15-C16 72°; C20-C21-C22-F23 55° | 0.004 |
| 3 | C2-N3-C4-O5 173°; N3-C4-C6-N7 114°; C9-C10-C11-C12 179°; C2-N3-C15-C16 -111°; C20-C21-C22-F23 59° | 0.068 |
| 4 | C2-N3-C4-O5 3°; N3-C4-C6-N7 60°; C9-C10-C11-C12 -179°; C2-N3-C15-C16 64°; C20-C21-C22-F23 -172° | 0.143 |
| 5 | C2-N3-C4-O5 0°; N3-C4-C6-N7 67°; C9-C10-C11-C12 180°; C2-N3-C15-C16 79°; C20-C21-C22-F23 63° | 0.156 |

C#CN(C(=O)c1nnc(/C(O)=N/O)s1)[C@@H]1C[C@@H](C)CCC[C@@H]1OC

| conformer | shape | ΔE (eV) |
| --- | --- | --- |
| 1 | C2-N3-C4-O5 167°; N3-C4-C6-N7 -29°; N8-C9-C10-O11 0°; C9-C10-O11-H26 0°; C10-N12-O13-H27 -180°; hydrogen bond O11-H···N8 2.12 Å | 0.000 |
| 2 | C2-N3-C4-O5 166°; N3-C4-C6-N7 -38°; N8-C9-C10-O11 -2°; C9-C10-O11-H26 180°; C10-N12-O13-H27 180°; hydrogen bond O11-H···O13 1.99 Å | 0.042 |
| 3 | C2-N3-C4-O5 -176°; N3-C4-C6-N7 26°; N8-C9-C10-O11 0°; C9-C10-O11-H26 0°; C10-N12-O13-H27 0°; hydrogen bond O11-H···N8 2.13 Å | 0.091 |
| 4 | C2-N3-C4-O5 -173°; N3-C4-C6-N7 48°; N8-C9-C10-O11 -172°; C9-C10-O11-H26 -179°; C10-N12-O13-H27 -179°; hydrogen bond O11-H···O13 1.97 Å | 0.114 |
| 5 | C2-N3-C4-O5 167°; N3-C4-C6-N7 -42°; N8-C9-C10-O11 -1°; C9-C10-O11-H26 -180°; C10-N12-O13-H27 180°; hydrogen bond O11-H···O13 1.99 Å | 0.150 |